**Conformers (calculated, gas phase, atoms numbered as in the SMILES, hydrogens last, ±0.1 kcal/mol)**

**OCC/N=C\CF**

{"conformer": "1", "shape": "H8-O1-C2-C3 51°; O1-C2-C3-N4 -56°; C2-C3-N4-C5 -170°; N4-C5-C6-F7 -178°; hydrogen bond O1-H···N4 2.29 Å", "delta_e_kcal_per_mol": 0.00}
{"conformer": "2", "shape": "H8-O1-C2-C3 -73°; O1-C2-C3-N4 64°; C2-C3-N4-C5 -109°; N4-C5-C6-F7 180°", "delta_e_kcal_per_mol": 0.56}
{"conformer": "3", "shape": "H8-O1-C2-C3 166°; O1-C2-C3-N4 -71°; C2-C3-N4-C5 101°; N4-C5-C6-F7 175°", "delta_e_kcal_per_mol": 1.18}

**OCC/N=C/CS**

{"conformer": "1", "shape": "H8-O1-C2-C3 -46°; O1-C2-C3-N4 59°; C2-C3-N4-C5 131°; N4-C5-C6-S7 116°; C5-C6-S7-H16 -62°", "delta_e_kcal_per_mol": 0.00}
{"conformer": "2", "shape": "H8-O1-C2-C3 175°; O1-C2-C3-N4 -68°; C2-C3-N4-C5 111°; N4-C5-C6-S7 112°; C5-C6-S7-H16 -54°", "delta_e_kcal_per_mol": 1.55}